Computed bond strengths (isolated molecules, 298.15 K, from a machine-learned potential, ±0.02 eV)

**C=CC(CCO)SC=C[N+](=O)[O-]**

| bond | radicals formed | bond dissociation enthalpy (eV) |
| --- | --- | --- |
| C-S | C=C[CH]CCO + O=[N+]([O-])C=C[S] | 2.473 |
| C-N | [CH]=CSC(C=C)CCO + O=[N+][O-] | 3.149 |
| C-C | C=C[CH]SC=C[N+](=O)[O-] + [CH2]CO | 3.197 |
| C-H | C=C[C](CCO)SC=C[N+](=O)[O-] + [H] | 3.635 |
| C-C | [CH2]C(C=C)SC=C[N+](=O)[O-] + [CH2]O | 3.767 |
| C-S | C=CC([S])CCO + [CH]=C[N+](=O)[O-] | 3.946 |
| C-O | [CH2]CC(C=C)SC=C[N+](=O)[O-] + [OH] | 4.085 |
| C-H | C=CC(C[CH]O)SC=C[N+](=O)[O-] + [H] | 4.125 |
| C-C | [CH]=C + O=[N+]([O-])C=CS[CH]CCO | 4.150 |
| C-H | C=CC([CH]CO)SC=C[N+](=O)[O-] + [H] | 4.269 |
| O-H | C=CC(CC[O])SC=C[N+](=O)[O-] + [H] | 4.553 |
| C-H | C=CC(CCO)S[C]=C[N+](=O)[O-] + [H] | 4.586 |
| C-H | C=[C]C(CCO)SC=C[N+](=O)[O-] + [H] | 4.730 |
| C-H | [CH]=CC(CCO)SC=C[N+](=O)[O-] + [H] | 4.810 |
| C-H | C=CC(CCO)SC=[C][N+](=O)[O-] + [H] | 5.063 |

**C=CC(CCl)SC=CC#N**

| bond | radicals formed | bond dissociation enthalpy (eV) |
| --- | --- | --- |
| C-S | C=C[CH]CCl + N#CC=C[S] | 2.392 |
| C-C | C=C[CH]SC=CC#N + [CH2]Cl | 3.049 |
| C-H | C=C[C](CCl)SC=CC#N + [H] | 3.556 |
| C-Cl | [CH2]C(C=C)SC=CC#N + [Cl] | 3.602 |
| C-S | C=CC([S])CCl + [CH]=CC#N | 3.882 |
| C-C | [CH]=C + N#CC=CS[CH]CCl | 4.060 |
| C-H | C=CC([CH]Cl)SC=CC#N + [H] | 4.224 |
| C-H | C=CC(CCl)S[C]=CC#N + [H] | 4.568 |
| C-H | C=CC(CCl)SC=[C]C#N + [H] | 4.647 |
| C-H | C=[C]C(CCl)SC=CC#N + [H] | 4.756 |
| C-H | [CH]=CC(CCl)SC=CC#N + [H] | 4.826 |
| C-C | [CH]=CSC(C=C)CCl + [C]#N | 5.744 |